Computed tautomers (isolated molecules, 298.15 K, from a machine-learned potential, ±0.016 eV)

{"tautomer_a": "C=C(O)CCC(=O)S", "tautomer_b": "CC(=O)CCC(O)=S", "delta_h_a_to_b_ev": -0.350, "delta_g_a_to_b_ev": -0.375}
{"tautomer_a": "C=C(O)CCC(O)=S", "tautomer_b": "CC(=O)CCC(O)=S", "delta_h_a_to_b_ev": -0.583, "delta_g_a_to_b_ev": -0.600}
{"tautomer_a": "CC(O)=CCC(O)=S", "tautomer_b": "CC(=O)CCC(O)=S", "delta_h_a_to_b_ev": -0.438, "delta_g_a_to_b_ev": -0.467}
{"tautomer_a": "CC(O)=CCC(=O)S", "tautomer_b": "CC(=O)CCC(O)=S", "delta_h_a_to_b_ev": -0.226, "delta_g_a_to_b_ev": -0.249}
{"tautomer_a": "CSC(O)=CC(C)C", "tautomer_b": "CSC(=O)CC(C)C", "delta_h_a_to_b_ev": -0.871, "delta_g_a_to_b_ev": -0.860}
{"tautomer_a": "C=C(O)OCNCC", "tautomer_b": "CCNCOC(C)=O", "delta_h_a_to_b_ev": -1.154, "delta_g_a_to_b_ev": -1.185}